## Calculated conformers of COc1cc(CN)c(C=O)cc1/C=N/[C@@H]1CCC[C@@H](C(F)(F)F)C1 (gas phase, atoms numbered as in the SMILES, hydrogens last, ±0.4 kJ/mol)

conformer: shape | ΔE (kJ/mol)
- 1: C1-O2-C3-C4 0°; C4-C5-C6-N7 106°; C5-C6-N7-H31 -48°; C5-C8-C9-O10 7°; C11-C12-C13-N14 1°; N14 on C15 axial; C20 on C19 equatorial; hydrogen bond N7-H···O10 2.24 Å | 0.0
- 2: C1-O2-C3-C4 2°; C4-C5-C6-N7 -102°; C5-C6-N7-H31 167°; C5-C8-C9-O10 -7°; C11-C12-C13-N14 -1°; N14 on C15 axial; C20 on C19 equatorial; hydrogen bond N7-H···O10 2.25 Å | 3.3
- 3: C1-O2-C3-C4 -1°; C4-C5-C6-N7 105°; C5-C6-N7-H31 -48°; C5-C8-C9-O10 7°; C11-C12-C13-N14 0°; hydrogen bond N7-H···O10 2.24 Å | 24.4
- 4: C1-O2-C3-C4 1°; C4-C5-C6-N7 -106°; C5-C6-N7-H31 48°; C5-C8-C9-O10 -6°; C11-C12-C13-N14 1°; hydrogen bond N7-H···O10 2.24 Å | 24.4
- 5: C1-O2-C3-C4 0°; C4-C5-C6-N7 106°; C5-C6-N7-H31 70°; C5-C8-C9-O10 6°; C11-C12-C13-N14 -2°; hydrogen bond N7-H···O10 2.23 Å | 28.5